Tautomers (calculated, isolated molecules, 298.15 K, from a machine-learned potential, ±0.5 kcal/mol)

tautomer A: tautomer B | ΔH (A to B) (kcal/mol) | ΔG (A to B) (kcal/mol)
CC(C)C=C(O)NCOc1ccccc1: CC(C)CC(=O)NCOc1ccccc1 | -26.2 | -25.5
CC(C)CC(O)=NCOc1ccccc1: CC(C)CC(=O)NCOc1ccccc1 | -13.7 | -13.8
CC(C)CC(O)=NC=[N+]([O-])O: CC(C)CC(=O)NC[N+](=O)[O-] | -17.8 | -18.6
CC(C)C=C(O)NC[N+](=O)[O-]: CC(C)CC(=O)NC[N+](=O)[O-] | -24.5 | -24.6
CC(C)CC(=O)NC=[N+]([O-])O: CC(C)CC(=O)NC[N+](=O)[O-] | -10.2 | -9.9
CC(C)C=C(O)NC=[N+]([O-])O: CC(C)CC(=O)NC[N+](=O)[O-] | -35.8 | -34.7
CC(C)C=C(O)NCc1ccccc1: CC(C)CC(=O)NCc1ccccc1 | -26.2 | -25.7
CC(C)CC(O)=NCc1ccccc1: CC(C)CC(=O)NCc1ccccc1 | -14.7 | -14.6
CC(C)CNC(O)=CBr: CC(C)CNC(=O)CBr | -23.7 | -23.9
CC(C)CN=C(O)CBr: CC(C)CNC(=O)CBr | -15.3 | -15.8
CC(C)CN=C(O)CC(=O)N=[N+]=[N-]: CC(C)CNC(=O)CC(=O)N=[N+]=[N-] | -14.2 | -14.4
CC(C)CN=C(O)C=C(O)N=[N+]=[N-]: CC(C)CNC(=O)CC(=O)N=[N+]=[N-] | -19.8 | -20.5
CC(C)CNC(O)=CC(=O)N=[N+]=[N-]: CC(C)CNC(=O)CC(=O)N=[N+]=[N-] | -5.3 | -6.1
CC(C)CNC(=O)C=C(O)N=[N+]=[N-]: CC(C)CNC(=O)CC(=O)N=[N+]=[N-] | -5.1 | -5.8
CC(C)CN=C(O)C=C(O)O: CC(C)CNC(=O)CC(=O)O | -23.9 | -24.5
CC(C)CNC(=O)C=C(O)O: CC(C)CNC(=O)CC(=O)O | -8.7 | -9.1
CC(C)CNC(O)=CC(=O)O: CC(C)CNC(=O)CC(=O)O | -6.7 | -7.2
CC(C)CN=C(O)CC(=O)O: CC(C)CNC(=O)CC(=O)O | -14.4 | -14.4
CC(C)CNC(O)=CC(C)(C)C: CC(C)CNC(=O)CC(C)(C)C | -28.2 | -27.9
CC(C)CN=C(O)CC(C)(C)C: CC(C)CNC(=O)CC(C)(C)C | -15.0 | -15.0
CC(C)CN=C(O)CC(F)(F)F: CC(C)CNC(=O)CC(F)(F)F | -14.3 | -14.6
CC(C)CNC(O)=CC(F)(F)F: CC(C)CNC(=O)CC(F)(F)F | -20.9 | -20.8
CC(C)CN=C(O)CCO: CC(C)CNC(=O)CCO | -14.9 | -15.2
CC(C)CNC(O)=CCO: CC(C)CNC(=O)CCO | -24.2 | -24.4
CC(C)CNC(O)C=N: CC(C)CNC(=O)CN | -24.2 | -24.5
CC(C)CNC(O)=CN: CC(C)CNC(=O)CN | -26.5 | -26.7
CC(C)CN=C(O)CN: CC(C)CNC(=O)CN | -13.6 | -14.0
CC(C)CNC(O)=CO: CC(C)CNC(=O)CO | -27.1 | -27.6
CC(C)CNC(O)C=O: CC(C)CNC(=O)CO | -19.6 | -19.8
CC(C)CN=C(O)CO: CC(C)CNC(=O)CO | -14.2 | -14.7
CC(C)CNC(O)=COS(=O)(=O)O: CC(C)CNC(=O)COS(=O)(=O)O | -32.1 | -31.3
CC(C)CN=C(O)COS(=O)(=O)O: CC(C)CNC(=O)COS(=O)(=O)O | -12.7 | -12.7